Calculated electron affinities of radicals (gas phase, 298.15 K, machine-learned potential, ±0.03 eV)

radical: anion; electron affinity (eV)
CN(C)c1cccc(C(=O)N[CH]C(=O)O)c1: CN(C)c1cccc(C(=O)N[CH-]C(=O)O)c1; 1.818
CP(C)OCC1=CC=N[N]1: CP(C)OCc1ccn[n-]1; 3.293
CN(C)c1cccc(C(=O)[N]CC(=O)O)c1: CN(C)c1cccc(C(=O)[N-]CC(=O)O)c1; 3.730
CN(C)c1cccc(C(=O)NCC([O])=O)c1: CN(C)c1cccc(C(=O)NCC(=O)[O-])c1; 4.058